Bonds broken and formed (computed, isolated molecules, 298.15 K, bond dissociation enthalpies in kcal/mol, from a machine-learned potential, ±0.5 kcal/mol):

OC(S)CCl + hydrogen chloride (Cl) -> SC(Cl)CCl + water (O); broken C-O in OC(S)CCl 89.3, Cl-H in hydrogen chloride (Cl) 103.0; formed C-Cl in SC(Cl)CCl 74.5, O-H in water (O) 118.6; ΔH 192.3 - 193.1 = -0.8 kcal/mol

OC(S)Oc1ccccc1 + chlorine (ClCl) -> OC(S)Oc1cccc(Cl)c1 + hydrogen chloride (Cl); broken C-H in OC(S)Oc1ccccc1 112.6, Cl-Cl in chlorine (ClCl) 57.8; formed C-Cl in OC(S)Oc1cccc(Cl)c1 96.6, H-Cl in hydrogen chloride (Cl) 103.0; ΔH 170.4 - 199.6 = -29.2 kcal/mol